Distorted molecules: computed positions (Å), displacements from the relaxed shape (Å), forces (eV/Å, ±0.009) and work on the way back, half of force times distance (eV); atoms in the order of the SMILES, hydrogens last

Cc1ccc([C@@H](O)CC2CCC2)cc1

32
positions, displacements, forces, work
C 1.632 -1.794 -3.933 -0.023 -0.037 0.022 2.456 1.293 -1.238 0.066
C 0.813 -1.029 -3.033 -0.041 -0.050 -0.084 0.198 4.780 3.911 0.288
C 1.379 0.188 -2.320 -0.020 0.058 -0.015 2.493 -4.132 -3.990 0.115
C 0.705 0.834 -1.392 0.037 0.000 -0.039 -2.586 0.800 2.240 0.092
C -0.583 0.484 -0.934 0.043 0.040 0.084 0.029 -2.460 -4.010 0.217
C -1.345 1.205 0.049 0.058 0.028 0.003 -3.408 -0.451 1.149 0.103
O -2.767 1.465 -0.318 -0.032 -0.001 0.057 1.655 0.397 -1.351 0.065
C -1.578 0.427 1.308 -0.046 0.059 -0.019 2.123 -3.301 0.014 0.146
C -0.167 0.088 1.937 0.031 0.021 -0.034 -2.051 0.446 2.781 0.074
C 0.656 1.254 2.543 0.018 0.017 0.000 -0.782 0.403 1.066 0.004
C 1.021 0.275 3.793 -0.030 -0.036 0.085 3.545 2.327 -3.004 0.223
C -0.101 -0.542 3.422 0.079 0.021 0.040 -3.006 -1.723 -1.221 0.161
C -1.153 -0.586 -1.685 0.025 0.075 -0.019 -3.389 0.171 2.889 0.063
C -0.488 -1.297 -2.624 -0.040 0.061 -0.005 1.759 -2.349 -2.535 0.100
H 1.020 -2.176 -4.693 0.014 0.066 -0.010 -0.617 -1.171 -1.042 0.038
H 2.399 -1.121 -4.477 0.053 -0.012 0.014 -1.152 -0.929 0.939 0.018
H 2.220 -2.534 -3.405 -0.022 0.000 0.060 -0.066 -0.449 -0.086 0.002
H 2.471 0.421 -2.549 0.070 -0.030 0.007 -1.671 -0.010 0.239 0.057
H 1.077 1.677 -0.924 -0.031 -0.018 -0.058 1.251 1.591 0.791 0.057
H -0.883 2.116 0.275 -0.008 0.005 0.001 0.723 1.530 0.357 -0.001
H -2.704 1.799 -1.232 -0.017 -0.093 0.002 -0.404 -0.125 0.532 -0.010
H -2.140 0.986 1.994 0.016 0.050 -0.027 -0.795 0.863 0.929 -0.003
H -2.178 -0.553 1.071 -0.115 0.006 -0.025 1.181 1.770 0.315 0.067
H 0.420 -0.509 1.315 -0.004 0.020 0.016 0.917 -0.819 -1.238 0.020
H -0.010 2.092 2.932 0.007 0.054 0.041 0.724 -0.931 -0.702 0.037
H 1.424 1.643 1.869 0.001 -0.021 -0.052 0.131 0.141 0.500 0.014
H 1.962 -0.172 3.439 -0.015 0.042 -0.044 -0.122 -0.195 0.391 0.012
H 1.252 0.771 4.704 0.132 0.028 0.001 -0.507 0.037 1.027 0.032
H -0.989 -0.207 3.939 0.062 0.036 -0.016 -0.470 -0.034 0.187 0.017
H -0.050 -1.643 3.523 0.031 0.000 0.066 0.094 0.556 -0.053 0.000
H -2.240 -0.988 -1.440 -0.051 -0.024 -0.014 2.314 1.184 -0.347 0.071
H -0.860 -2.223 -3.109 0.034 -0.013 0.008 -0.566 0.792 0.559 0.013

Sum of the work: 2.159 eV. Energy above the relaxed shape: 2.192 eV

C#CC[C@@H]1C(=O)NC(=O)[C@@H]1C=C

21
positions, displacements, forces, work
C 0.808 -2.733 -0.640 0.062 -0.048 -0.001 -1.336 4.061 -1.898 0.138
C 0.459 -1.641 -1.156 -0.006 -0.009 -0.002 1.978 -8.190 3.143 -0.028
C 0.169 -0.419 -1.654 0.024 -0.095 0.069 -2.125 3.298 -6.035 0.390
C 0.515 0.634 -0.755 0.091 -0.197 -0.007 -0.361 7.089 1.215 0.719
C 2.037 0.722 -0.384 0.147 -0.061 -0.042 -31.184 -7.485 21.285 2.511
O 2.824 0.942 -0.946 -0.021 -0.039 0.103 28.175 7.170 -19.297 1.429
N 1.853 0.504 1.058 -0.084 0.085 0.070 0.475 0.324 -0.938 0.039
C 0.482 0.287 1.680 -0.212 0.052 0.102 7.943 -2.309 1.731 0.814
O 0.529 -0.225 2.801 0.021 -0.012 0.125 -2.071 1.405 -2.349 0.177
C -0.360 0.800 0.623 -0.017 0.037 0.033 0.975 -12.229 -4.447 0.308
C -1.592 -0.067 0.663 0.037 -0.068 0.055 -4.356 14.984 0.641 0.572
C -2.854 0.688 0.748 -0.039 0.104 -0.024 5.155 -13.097 -0.917 0.771
H 1.083 -3.662 -0.218 0.087 -0.044 -0.020 0.058 -0.202 0.106 -0.006
H -0.925 -0.220 -1.946 -0.020 0.079 0.068 1.246 -0.944 0.309 0.039
H 0.739 -0.218 -2.726 -0.005 -0.053 -0.107 -1.145 -0.560 2.552 0.119
H 0.319 1.745 -1.236 0.085 -0.019 0.038 0.323 -2.704 0.487 -0.049
H 2.757 0.270 1.387 -0.041 0.073 -0.073 0.463 -0.419 1.906 0.094
H -0.497 1.619 0.977 0.048 -0.168 0.061 -2.262 10.539 2.639 0.859
H -1.565 -0.972 0.558 -0.001 0.099 0.078 0.287 -9.740 -0.952 0.519
H -2.906 1.616 0.842 -0.005 -0.037 -0.076 -0.827 7.645 0.772 0.169
H -3.537 -0.156 0.811 0.190 -0.162 0.035 -1.412 1.362 0.047 0.244

Sum of the work: 9.829 eV. Energy above the relaxed shape: 8.787 eV